Reaction enthalpies from bond strengths (calculated, isolated molecules, 298.15 K, bond dissociation enthalpies in kcal/mol, ±0.5 kcal/mol)

N#Cc1ccsc1 + O (water) -> N#CO + c1ccsc1 (thiophene)
Broken: C-C in N#Cc1ccsc1 136.1, O-H in O (water) 118.6
Formed: C-O in N#CO 117.6, C-H in c1ccsc1 (thiophene) 115.5
ΔH = 254.7 - 233.1 = 21.6 kcal/mol